**Calculated electron affinities of radicals (gas phase, 298.15 K, machine-learned potential, ±3 kJ/mol)**

radical: anion; electron affinity (kJ/mol)
CC(C)(CCOC1CCC[C](C=O)C1)NN: CC(C)(CCOC1CCC[C-](C=O)C1)NN; 179.7
CC(C)(CCOC1CCCC(C=O)C1)[N]N: CC(C)(CCOC1CCCC(C=O)C1)[N-]N; 70.6
CC(C)(CCOC1CCCC(C=O)C1)N[NH]: CC(C)(CCOC1CCCC(C=O)C1)N[NH-]; 29.5
CC(C)(CCl)C1OCC(CC[O])C1F: CC(C)(CCl)C1OCC(CC[O-])C1F; 235.3
CC(C)(C[N]N)c1nc(C(F)(F)F)ns1: CC(C)(C[N-]N)c1nc(C(F)(F)F)ns1; 157.9
CC(C)(CN[NH])c1nc(C(F)(F)F)ns1: CC(C)(CN[NH-])c1nc(C(F)(F)F)ns1; 105.0
CC(C)(C[O])c1cnc2ccc(Cl)nc2c1: CC(C)(C[O-])c1cnc2ccc(Cl)nc2c1; 249.4